## Binding of pairs of molecules (computed, isolated molecules, best geometry found, against the relaxed molecules far apart, machine-learned potential, ±0.1 kcal/mol)

pair                                               binding energy (kcal/mol)  closest contact
CC(C)[C@@H](C)N with N#Cc1ccccc1 (benzonitrile)    4.8                        H···H 2.33 Å
C=CCF with C1CCOC1 (tetrahydrofuran)               3.4                        H···H 2.57 Å
c1ccccc1 (benzene) with CCl (chloromethane)        3.1                        C···H 2.79 Å
CP(C)C1CC1 with CO (methanol)                      5.7                        H···H 2.47 Å
C[C@@H](CN)CF with CC(=O)O (acetic acid)           11.7                       N···H 1.75 Å
C1CSCS1 with CBr (bromomethane)                    4.0                        S···H 2.86 Å
CC(=O)O (acetic acid) with OCCO (ethylene glycol)  10.8                       H···O 1.78 Å
CSCCN with O=c1cc[nH]c(=O)[nH]1 (uracil)           12.2                       N···H 1.88 Å
c1ccsc1 (thiophene) with OO (hydrogen peroxide)    4.4                        C···H 2.37 Å
CSCO[SiH3] with c1ccoc1 (furan)                    4.0                        H···O 2.59 Å
C=CC(C)(C)C with C=O (formaldehyde)                2.9                        H···H 2.63 Å
Cl[C@@H]1C=CC1 with FC(F)F (fluoroform)            3.2                        H···F 2.70 Å